# Computed vibrations of COCN=C=S, C3H5NOS (isolated molecules, harmonic)

Vibrational wavenumbers, cm⁻¹: 46, 77, 143, 219, 383, 449, 464, 604, 699, 956, 1085, 1111, 1179, 1190, 1235, 1334, 1417, 1482, 1504, 1511, 1518, 2093, 3017, 3032, 3089, 3135, 3161
Zero-point energy: 51.7 kcal/mol
Entropy at 298.15 K (vibrations below 60 cm^-1 counted as 60): 353.0 J/(mol K)
Rotational constants (GHz): 6.514, 1.515, 1.296